Bond dissociation enthalpies (computed, gas phase, 298.15 K, ±0.02 eV):

CC(=O)C(NC(=O)c1ccccc1)[N+](=O)[O-]:

bond: radicals formed; bond dissociation enthalpy (eV)
- C-H: CC(=O)C(NC(=O)c1c[c]ccc1)[N+](=O)[O-] + [H]; 4.904
- C-H: CC(=O)C(NC(=O)c1cc[c]cc1)[N+](=O)[O-] + [H]; 4.901
- C-H: CC(=O)C(NC(=O)c1[c]cccc1)[N+](=O)[O-] + [H]; 4.834
- N-H: CC(=O)C([N]C(=O)c1ccccc1)[N+](=O)[O-] + [H]; 4.808
- C-C: CC(=O)C(N[C]=O)[N+](=O)[O-] + [c]1ccccc1; 4.530
- C-N: CC(=O)C([NH])[N+](=O)[O-] + O=[C]c1ccccc1; 4.216
- C-H: [CH2]C(=O)C(NC(=O)c1ccccc1)[N+](=O)[O-] + [H]; 4.140
- C-N: CC(=O)[CH][N+](=O)[O-] + [NH]C(=O)c1ccccc1; 4.043
- C-C: [CH3] + O=[C]C(NC(=O)c1ccccc1)[N+](=O)[O-]; 3.932
- C-H: CC(=O)[C](NC(=O)c1ccccc1)[N+](=O)[O-] + [H]; 3.889
- C-C: C[C]=O + O=C(N[CH][N+](=O)[O-])c1ccccc1; 3.017
- C-N: CC(=O)[CH]NC(=O)c1ccccc1 + O=[N+][O-]; 1.738

CS(=O)(=O)c1cccc2ccc(C(N)=O)cc12:

- C-H: CS(=O)(=O)c1[c]ccc2ccc(C(N)=O)cc12 + [H]; 4.981
- C-H: CS(=O)(=O)c1c[c]cc2ccc(C(N)=O)cc12 + [H]; 4.921
- C-H: CS(=O)(=O)c1cc[c]c2ccc(C(N)=O)cc12 + [H]; 4.917
- C-H: CS(=O)(=O)c1cccc2[c]cc(C(N)=O)cc12 + [H]; 4.914
- C-H: CS(=O)(=O)c1cccc2c[c]c(C(N)=O)cc12 + [H]; 4.910
- N-H: CS(=O)(=O)c1cccc2ccc(C([NH])=O)cc12 + [H]; 4.841
- C-H: CS(=O)(=O)c1cccc2ccc(C(N)=O)[c]c12 + [H]; 4.789
- C-H: [CH2]S(=O)(=O)c1cccc2ccc(C(N)=O)cc12 + [H]; 4.531
- C-C: CS(=O)(=O)c1cccc2cc[c]cc12 + N[C]=O; 4.414
- C-N: CS(=O)(=O)c1cccc2ccc([C]=O)cc12 + [NH2]; 4.324
- C-S: C[S](=O)=O + NC(=O)c1ccc2ccc[c]c2c1; 3.597
- C-S: [CH3] + NC(=O)c1ccc2cccc([S](=O)=O)c2c1; 3.148

CCN1CCOC(S)C1:

- C-H: [CH2]CN1CCOC(S)C1 + [H]; 4.386
- C-H: CCN1C[CH]OC(S)C1 + [H]; 4.225
- C-H: CCN1CCO[C](S)C1 + [H]; 4.101
- C-H: CCN1[CH]COC(S)C1 + [H]; 4.059
- C-H: C[CH]N1CCOC(S)C1 + [H]; 4.050
- C-H: CCN1[CH]C(S)OCC1 + [H]; 3.981
- S-H: CCN1CCOC([S])C1 + [H]; 3.812
- C-C: [CH3] + [CH2]N1CCOC(S)C1; 3.577
- C-N: [CH2]C + SC1C[N]CCO1; 3.529
- C-S: CCN1C[CH]OCC1 + [SH]; 3.210

CC(=O)COC(=O)C(O)[N+](=O)[O-]:

- O-H: CC(=O)COC(=O)C([O])[N+](=O)[O-] + [H]; 4.823
- C-O: CC(=O)C[O] + O=[C]C(O)[N+](=O)[O-]; 4.392
- C-O: CC(=O)COC(=O)[CH][N+](=O)[O-] + [OH]; 4.223
- C-H: [CH2]C(=O)COC(=O)C(O)[N+](=O)[O-] + [H]; 4.195
- C-H: CC(=O)[CH]OC(=O)C(O)[N+](=O)[O-] + [H]; 4.096
- C-H: CC(=O)COC(=O)[C](O)[N+](=O)[O-] + [H]; 3.944
- C-O: [CH2]C(C)=O + [O]C(=O)C(O)[N+](=O)[O-]; 3.773
- C-C: [CH3] + O=[C]COC(=O)C(O)[N+](=O)[O-]; 3.758
- C-C: C[C]=O + [CH2]OC(=O)C(O)[N+](=O)[O-]; 3.587
- C-C: CC(=O)CO[C]=O + O=[N+]([O-])[CH]O; 3.369
- C-N: CC(=O)COC(=O)[CH]O + O=[N+][O-]; 1.885

C=CC(CO)OP(=O)(O)O:

- O-P: C=CC(CO)O[P](=O)O + [OH]; 5.389
- O-H: C=CC(CO)OP([O])(=O)O + [H]; 5.009
- O-P: C=CC([O])CO + O=[P](O)O; 4.971
- C-H: [CH]=CC(CO)OP(=O)(O)O + [H]; 4.761
- C-H: C=[C]C(CO)OP(=O)(O)O + [H]; 4.673
- O-H: C=CC(C[O])OP(=O)(O)O + [H]; 4.618
- C-C: [CH]=C + O=P(O)(O)O[CH]CO; 4.296
- C-O: [CH2]C(C=C)OP(=O)(O)O + [OH]; 4.267
- C-H: C=CC([CH]O)OP(=O)(O)O + [H]; 4.028
- C-O: C=C[CH]CO + [O]P(=O)(O)O; 3.613
- C-H: C=C[C](CO)OP(=O)(O)O + [H]; 3.560
- C-C: C=C[CH]OP(=O)(O)O + [CH2]O; 3.233

O=C=C(Cl)Cc1ccncc1:

- C-H: O=C=C(Cl)Cc1[c]cncc1 + [H]; 4.909
- C-H: O=C=C(Cl)Cc1c[c]ncc1 + [H]; 4.657
- C-C: [CH2]C(Cl)=C=O + [c]1ccncc1; 3.939
- C-H: O=C=C(Cl)[CH]c1ccncc1 + [H]; 3.540
- C-C: O=C=[C]Cl + [CH2]c1ccncc1; 3.434
- C-Cl: O=C=[C]Cc1ccncc1 + [Cl]; 3.408

C=CC(CC(=O)O)OC(=O)COC(C)=O:

- C-H: [CH]=CC(CC(=O)O)OC(=O)COC(C)=O + [H]; 4.857
- O-H: C=CC(CC([O])=O)OC(=O)COC(C)=O + [H]; 4.796
- C-H: C=[C]C(CC(=O)O)OC(=O)COC(C)=O + [H]; 4.790
- C-O: C=CC(C[C]=O)OC(=O)COC(C)=O + [OH]; 4.759
- C-O: C=CC(CC(=O)O)OC(=O)C[O] + C[C]=O; 4.408
- C-O: C=CC([O])CC(=O)O + CC(=O)OC[C]=O; 4.379
- C-C: [CH]=C + CC(=O)OCC(=O)O[CH]CC(=O)O; 4.355
- C-H: [CH2]C(=O)OCC(=O)OC(C=C)CC(=O)O + [H]; 4.275
- C-C: C=CC(CC(=O)O)OC(=O)CO[C]=O + [CH3]; 4.184
- C-H: C=CC([CH]C(=O)O)OC(=O)COC(C)=O + [H]; 4.166
- C-C: [CH2]C(C=C)OC(=O)COC(C)=O + O=[C]O; 4.053
- C-H: C=CC(CC(=O)O)OC(=O)[CH]OC(C)=O + [H]; 4.042
- C-C: C=CC(CC(=O)O)O[C]=O + [CH2]OC(C)=O; 3.925
- C-H: C=C[C](CC(=O)O)OC(=O)COC(C)=O + [H]; 3.780
- C-O: [CH2]C(=O)OC(C=C)CC(=O)O + CC([O])=O; 3.600
- C-O: C=C[CH]CC(=O)O + CC(=O)OCC([O])=O; 3.344
- C-C: C=C[CH]OC(=O)COC(C)=O + [CH2]C(=O)O; 3.070

CCCNC(=O)NCOC:

- N-H: CCCNC(=O)[N]COC + [H]; 4.526
- N-H: CCC[N]C(=O)NCOC + [H]; 4.469
- C-H: [CH2]CCNC(=O)NCOC + [H]; 4.398
- C-H: C[CH]CNC(=O)NCOC + [H]; 4.339
- C-H: [CH2]OCNC(=O)NCCC + [H]; 4.236
- C-N: CCCN[C]=O + COC[NH]; 4.145
- C-H: CCCNC(=O)N[CH]OC + [H]; 4.126
- C-N: CCC[NH] + COCN[C]=O; 4.124
- C-H: CC[CH]NC(=O)NCOC + [H]; 4.076
- C-N: [CH2]CC + COCNC([NH])=O; 4.013
- C-N: CCCNC([NH])=O + [CH2]OC; 3.985
- C-C: [CH3] + [CH2]CNC(=O)NCOC; 3.925
- C-O: CCCNC(=O)NC[O] + [CH3]; 3.690
- C-O: [CH2]NC(=O)NCCC + C[O]; 3.649
- C-C: [CH2]C + [CH2]NC(=O)NCOC; 3.615